Bond strengths, computed (gas phase, 298.15 K, ±2 kJ/mol)

NCC(CO)OC(F)(F)F

| bond | radicals formed | bond dissociation enthalpy (kJ/mol) |
| --- | --- | --- |
| C-N | amino radical, [NH2] + [CH2]C(CO)OC(F)(F)F | 367.7 |
| C-C | [CH2]N + OC[CH]OC(F)(F)F | 357.0 |
| C-C | NC[CH]OC(F)(F)F + [CH2]O | 367.8 |
| C-O | [CH2]C(CN)OC(F)(F)F + hydroxyl radical, [OH] | 400.6 |
| C-O | NC[CH]CO + [O]C(F)(F)F | 419.6 |
| C-O | NCC([O])CO + F[C](F)F | 437.0 |
| C-F | NCC(CO)O[C](F)F + fluorine atom, [F] | 537.0 |
| N-H | [NH]CC(CO)OC(F)(F)F + hydrogen atom, [H] | 425.1 |
| C-H | N[CH]C(CO)OC(F)(F)F + hydrogen atom, [H] | 393.1 |
| C-H | NC[C](CO)OC(F)(F)F + hydrogen atom, [H] | 421.5 |
| C-H | NCC([CH]O)OC(F)(F)F + hydrogen atom, [H] | 394.8 |
| O-H | NCC(C[O])OC(F)(F)F + hydrogen atom, [H] | 446.9 |

O=C(NCF)c1cccc(C2CC2)c1

| bond | radicals formed | bond dissociation enthalpy (kJ/mol) |
| --- | --- | --- |
| C-N | O=[C]c1cccc(C2CC2)c1 + [NH]CF | 397.2 |
| C-N | [NH]C(=O)c1cccc(C2CC2)c1 + [CH2]F | 415.8 |
| C-F | [CH2]NC(=O)c1cccc(C2CC2)c1 + fluorine atom, [F] | 454.1 |
| C-C | O=[C]NCF + [c]1cccc(C2CC2)c1 | 426.4 |
| C-C | O=C(NCF)c1c[c]ccc1 + [CH]1CC1 | 474.6 |
| N-H | O=C([N]CF)c1cccc(C2CC2)c1 + hydrogen atom, [H] | 451.4 |
| C-H | O=C(N[CH]F)c1cccc(C2CC2)c1 + hydrogen atom, [H] | 411.6 |
| C-H | O=C(NCF)c1[c]ccc(C2CC2)c1 + hydrogen atom, [H] | 464.5 |
| C-H | O=C(NCF)c1c[c]cc(C2CC2)c1 + hydrogen atom, [H] | 472.3 |
| C-H | O=C(NCF)c1cc[c]c(C2CC2)c1 + hydrogen atom, [H] | 473.1 |
| C-H | O=C(NCF)c1cccc([C]2CC2)c1 + hydrogen atom, [H] | 419.0 |
| C-H | O=C(NCF)c1cccc(C2[CH]C2)c1 + hydrogen atom, [H] | 453.3 |
| C-H | O=C(NCF)c1[c]c(C2CC2)ccc1 + hydrogen atom, [H] | 478.3 |

CC(=O)Oc1cccc(C(=O)CN(C)C)c1

| bond | radicals formed | bond dissociation enthalpy (kJ/mol) |
| --- | --- | --- |
| C-C | methyl radical, [CH3] + CN(C)CC(=O)c1cccc(O[C]=O)c1 | 389.9 |
| C-O | acetyl radical, C[C]=O + CN(C)CC(=O)c1cccc([O])c1 | 320.6 |
| C-O | CC([O])=O + CN(C)CC(=O)c1c[c]ccc1 | 417.9 |
| C-C | CC(=O)Oc1c[c]ccc1 + CN(C)C[C]=O | 402.9 |
| C-C | CC(=O)Oc1cccc([C]=O)c1 + [CH2]N(C)C | 314.3 |
| C-N | [CH2]C(=O)c1cccc(OC(C)=O)c1 + C[N]C | 304.3 |
| C-N | C[N]CC(=O)c1cccc(OC(C)=O)c1 + methyl radical, [CH3] | 330.8 |
| C-H | [CH2]C(=O)Oc1cccc(C(=O)CN(C)C)c1 + hydrogen atom, [H] | 412.1 |
| C-H | CC(=O)Oc1[c]ccc(C(=O)CN(C)C)c1 + hydrogen atom, [H] | 475.9 |
| C-H | CC(=O)Oc1c[c]cc(C(=O)CN(C)C)c1 + hydrogen atom, [H] | 471.3 |
| C-H | CC(=O)Oc1cc[c]c(C(=O)CN(C)C)c1 + hydrogen atom, [H] | 470.0 |
| C-H | CC(=O)Oc1cccc(C(=O)[CH]N(C)C)c1 + hydrogen atom, [H] | 322.3 |
| C-H | [CH2]N(C)CC(=O)c1cccc(OC(C)=O)c1 + hydrogen atom, [H] | 387.1 |
| C-H | CC(=O)Oc1[c]c(C(=O)CN(C)C)ccc1 + hydrogen atom, [H] | 467.0 |